# Geometry, calculated (isolated molecules, Å, at the energy minimum)

## CC[C@@H]1[C@H](/N=C/[C@H]2CC[C@@H](O)N2)CN1CNc1ccccc1, C17H26N4O

Rotational constants (GHz): 0.848, 0.099, 0.097

48
CC[C@@H]1[C@H](/N=C/[C@H]2CC[C@@H](O)N2)CN1CNc1ccccc1
C 0.5556 -1.0295 -1.7495
C 1.5754 -0.0794 -1.1354
C 1.1272 0.6174 0.1399
C 1.0902 -0.1452 1.4921
N 0.9258 -1.5716 1.3648
C 1.7637 -2.3217 1.9523
C 1.6588 -3.8236 1.9066
C 0.8712 -4.3426 3.1436
C -0.2337 -5.2222 2.5451
C -0.4381 -4.6240 1.1618
O -1.2773 -3.4764 1.2081
N 0.9207 -4.3513 0.7624
C -0.2421 0.5879 1.7340
N -0.3124 0.9248 0.3011
C -0.7254 2.2685 -0.0019
N -0.6974 2.4369 -1.4346
C -1.1054 3.6442 -2.0007
C -1.2212 4.8208 -1.2559
C -1.5827 6.0122 -1.8808
C -1.8453 6.0537 -3.2420
C -1.7406 4.8787 -3.9845
C -1.3733 3.6906 -3.3756
H 0.2043 -1.7625 -1.0280
H 0.9924 -1.5509 -2.6009
H -0.3198 -0.4874 -2.1016
H 1.8411 0.6835 -1.8687
H 2.4976 -0.6203 -0.9030
H 1.7287 1.5262 0.2870
H 1.9039 0.1053 2.1783
H 2.5836 -1.9033 2.5493
H 2.6756 -4.2231 1.9039
H 1.5132 -4.8841 3.8338
H 0.4316 -3.5039 3.6819
H 0.1056 -6.2525 2.4444
H -1.1519 -5.2016 3.1255
H -0.9015 -5.3206 0.4643
H -0.7008 -2.6966 1.1887
H 0.9761 -3.7573 -0.0535
H -0.1004 1.4678 2.3722
H -1.0727 -0.0114 2.1040
H -0.0442 3.0070 0.4508
H -1.7243 2.4269 0.4276
H -1.0783 1.6281 -1.9018
H -1.0341 4.8174 -0.1925
H -1.6645 6.9118 -1.2865
H -2.1290 6.9803 -3.7189
H -1.9436 4.8890 -5.0463
H -1.2821 2.7842 -3.9609

## CC[C@@H]1[C@@H](OC)OC[C@@H]1N[C@H](N)c1cc(/C=N/O)cc(NN)c1, C15H25N5O3

Rotational constants (GHz): 0.376, 0.126, 0.111

48
CC[C@@H]1[C@@H](OC)OC[C@@H]1N[C@H](N)c1cc(/C=N/O)cc(NN)c1
C 0.8225 1.2748 2.3552
C -0.2826 2.2379 1.9402
C -0.2576 2.5440 0.4516
C -1.2678 3.6042 0.0169
O -0.6156 4.8419 0.0111
C -1.4954 5.9123 -0.2813
O -1.7291 3.2410 -1.2667
C -0.9273 2.1713 -1.7540
C -0.5150 1.3837 -0.5164
N -1.6130 0.5377 -0.0590
C -1.7625 -0.7143 -0.8071
N -2.9578 -1.4346 -0.4180
C -0.5589 -1.6293 -0.6898
C -0.1409 -2.0867 0.5650
C 0.9815 -2.8967 0.6770
C 1.3888 -3.3414 2.0103
N 2.4190 -4.0780 2.1748
O 2.6013 -4.3606 3.5321
C 1.7041 -3.2651 -0.4653
C 1.2931 -2.8189 -1.7137
N 1.9987 -3.1171 -2.8768
N 2.8673 -4.2239 -2.9097
C 0.1576 -1.9941 -1.8125
H 1.8017 1.6969 2.1281
H 0.7482 0.3246 1.8237
H 0.7877 1.0661 3.4235
H -0.1685 3.1804 2.4789
H -1.2629 1.8472 2.2252
H 0.7247 2.9541 0.2020
H -2.1485 3.6646 0.6664
H -0.9098 6.8253 -0.2349
H -1.9269 5.8021 -1.2758
H -2.3023 5.9618 0.4556
H -1.5312 1.6049 -2.4589
H -0.0405 2.5548 -2.2685
H 0.4036 0.8135 -0.7023
H -1.4766 0.3057 0.9181
H -1.8705 -0.4386 -1.8571
H -2.8295 -1.8830 0.4800
H -3.7225 -0.7774 -0.3256
H -0.6833 -1.8100 1.4623
H 0.7996 -3.0302 2.8700
H 3.3891 -4.9085 3.5293
H 2.5806 -3.8843 -0.3507
H 1.4366 -3.0883 -3.7106
H 2.4950 -4.9812 -2.3447
H 3.7533 -3.9473 -2.5100
H -0.1573 -1.6411 -2.7880